Electron affinities of radicals (calculated, gas phase, 298.15 K, machine-learned potential, ±2 kJ/mol)

radical	anion	electron affinity (kJ/mol)
CC(=O)OCO[CH]C(N)=O	CC(=O)OCO[CH-]C(N)=O	137
CC(=O)OCO[CH]C#N	CC(=O)OCO[CH-]C#N	158
[CH2]C(=O)NCOCc1ccccc1	[CH2-]C(=O)NCOCc1ccccc1	186
[CH2]C(=O)OCOCC(C)(C)C	[CH2-]C(=O)OCOCC(C)(C)C	196
[CH2]C(=O)OCOCC(C)C	[CH2-]C(=O)OCOCC(C)C	196
[CH2]C(=O)OCOCC1CC1	[CH2-]C(=O)OCOCC1CC1	197
[CH2]C(=O)OCOCBr	[CH2-]C(=O)OCOCBr	227
[CH2]C(=O)OCOCC#N	[CH2-]C(=O)OCOCC#N	234
[CH2]C(=O)OCOCC(N)=O	[CH2-]C(=O)OCOCC(N)=O	237
CC(=O)[N]COCc1ccccc1	CC(=O)[N-]COCc1ccccc1	290
CC(=O)OCOCC([NH])=O	CC(=O)OCOCC([NH-])=O	314